Computed electron affinities of radicals (isolated molecules, 298.15 K, from a machine-learned potential, ±1.9 kJ/mol)

{"radical": "N#COC1=C[N]N=N1", "anion": "N#COc1c[n-]nn1", "electron_affinity_kj_per_mol": 394}
{"radical": "N#COC1=C[N]N=C1", "anion": "N#COc1cn[n-]c1", "electron_affinity_kj_per_mol": 344}
{"radical": "N#COC1=N[N]N=C1", "anion": "N#COc1cn[n-]n1", "electron_affinity_kj_per_mol": 394}
{"radical": "N#COc1nnc(Cl)n1CC1CC2(C#N)CCCC2[N]1", "anion": "N#COc1nnc(Cl)n1CC1CC2(C#N)CCCC2[N-]1", "electron_affinity_kj_per_mol": 223}